Proton affinities (calculated, gas phase, 298.15 K, from a machine-learned potential, ±0.4 kcal/mol)

CCC(=O)CC

ion formed	atom	proton affinity (kcal/mol)
CCC(=[OH+])CC	O	199.4

O=C1CC(F)CN1

ion formed	atom	proton affinity (kcal/mol)
[OH+]=C1CC(F)CN1	O	208.1

CCC(Br)C(=O)O

ion formed	atom	proton affinity (kcal/mol)
CCC(Br)C(O)=[OH+]	O	191.1